**Conformers (calculated, isolated molecules, atoms numbered as in the SMILES, hydrogens last, machine-learned potential, ±0.4 kJ/mol)**

CC(C)(C)c1nccc(-c2ccccc2)n1

| conformer | shape | energy above the lowest (kJ/mol) |
| --- | --- | --- |
| 1 | C1-C2-C5-N6 -179°; C8-C9-C10-C11 159° | 0.00 |
| 2 | C1-C2-C5-N6 3°; C8-C9-C10-C11 24° | 0.33 |

CC(C)(C)c1nccc(-c2cccs2)n1

| conformer | shape | energy above the lowest (kJ/mol) |
| --- | --- | --- |
| 1 | C1-C2-C5-N6 -177°; C8-C9-C10-C11 0° | 0.00 |
| 2 | C1-C2-C5-N6 86°; C8-C9-C10-C11 -179° | 4.19 |

CC(C)(C)c1nccc([C@@H]2CO2)n1

| conformer | shape | energy above the lowest (kJ/mol) |
| --- | --- | --- |
| 1 | C1-C2-C5-N6 -6°; C8-C9-C10-C11 54° | 0.00 |
| 2 | C1-C2-C5-N6 175°; C8-C9-C10-C11 55° | 0.03 |